Conformers of C=C[C@H](S/C=C/C(=O)OC)[S@@](C)=O, computed (isolated molecules, atoms numbered as in the SMILES, hydrogens last, ±0.1 kcal/mol):

conformer: shape | energy above the lowest (kcal/mol)
1: C1-C2-C3-S4 -146°; C2-C3-S4-C5 164°; C3-S4-C5-C6 -179°; C5-C6-C7-O8 -3°; C6-C7-O9-C10 -179° | 0.00
2: C1-C2-C3-S4 -117°; C2-C3-S4-C5 -54°; C3-S4-C5-C6 162°; C5-C6-C7-O8 2°; C6-C7-O9-C10 180° | 0.63
3: C1-C2-C3-S4 -117°; C2-C3-S4-C5 -54°; C3-S4-C5-C6 159°; C5-C6-C7-O8 -178°; C6-C7-O9-C10 -180° | 0.64
4: C1-C2-C3-S4 -116°; C2-C3-S4-C5 70°; C3-S4-C5-C6 170°; C5-C6-C7-O8 1°; C6-C7-O9-C10 -180° | 0.85
5: C1-C2-C3-S4 -3°; C2-C3-S4-C5 84°; C3-S4-C5-C6 -177°; C5-C6-C7-O8 2°; C6-C7-O9-C10 180° | 1.32